Conformers of NCOCCCO (calculated, isolated molecules, atoms numbered as in the SMILES, hydrogens last, from a machine-learned potential, ±0.4 kJ/mol)

conformer,shape,ΔE (kJ/mol)
1,H8-N1-C2-O3 55°; N1-C2-O3-C4 180°; C2-O3-C4-C5 -81°; O3-C4-C5-C6 -59°; C4-C5-C6-O7 67°; hydrogen bond O7-H···O3 1.98 Å,0.00
2,H8-N1-C2-O3 -59°; N1-C2-O3-C4 179°; C2-O3-C4-C5 177°; O3-C4-C5-C6 -65°; C4-C5-C6-O7 -64°,2.66
3,H8-N1-C2-O3 -59°; N1-C2-O3-C4 180°; C2-O3-C4-C5 -177°; O3-C4-C5-C6 -49°; C4-C5-C6-O7 -51°,2.96
4,H8-N1-C2-O3 60°; N1-C2-O3-C4 -179°; C2-O3-C4-C5 -179°; O3-C4-C5-C6 -61°; C4-C5-C6-O7 -177°,5.73
5,H8-N1-C2-O3 62°; N1-C2-O3-C4 170°; C2-O3-C4-C5 74°; O3-C4-C5-C6 60°; C4-C5-C6-O7 65°,8.93